Molecules relaxed and distorted, calculated positions (Å). Atoms in the order of the SMILES, hydrogens last

C#C/C(O)=C\C(=O)C[N+](=O)[O-]:

2.24 eV higher:
Positions:
C1 -0.69 3.40 0.08
C2 -0.94 2.19 0.19
C3 -1.29 0.95 0.51
O4 -2.50 0.78 1.08
C5 -0.54 -0.19 0.38
C6 0.83 -0.12 -0.26
O7 1.40 1.02 -0.49
C8 1.68 -1.42 -0.30
N9 0.80 -2.69 -0.53
O10 0.22 -2.79 -1.63
O11 0.49 -3.17 0.44
H12 -0.55 4.46 -0.20
H13 -2.98 1.64 1.18
H14 -0.87 -1.12 0.56
H15 2.26 -1.60 0.42
H16 2.26 -1.26 -1.35

Relaxed:
Positions:
C1 -0.74 3.43 0.03
C2 -0.90 2.25 0.23
C3 -1.25 0.90 0.53
O4 -2.48 0.72 1.05
C5 -0.47 -0.18 0.34
C6 0.88 -0.09 -0.21
O7 1.46 0.94 -0.49
C8 1.67 -1.39 -0.41
N9 0.78 -2.57 -0.56
O10 0.31 -2.76 -1.67
O11 0.55 -3.25 0.43
H12 -0.55 4.45 -0.17
H13 -2.92 1.57 1.13
H14 -0.88 -1.14 0.61
H15 2.29 -1.57 0.47
H16 2.26 -1.30 -1.31

CC#CCC(=O)[C@@H](O)C#N:

3.60 eV higher:
Positions:
C1 -0.55 1.89 -2.56
C2 -0.67 0.75 -1.65
C3 -0.76 -0.21 -0.92
C4 -0.85 -1.34 -0.01
C5 -0.23 -0.88 1.10
O6 -0.89 -1.51 2.38
C7 0.80 -0.06 1.58
O8 1.10 0.09 2.93
C9 1.95 -0.59 0.82
N10 2.83 -1.03 0.20
H11 0.21 2.58 -2.20
H12 -1.49 2.42 -2.62
H13 -0.27 1.56 -3.55
H14 -0.21 -2.16 -0.37
H15 -1.87 -1.73 0.06
H16 0.53 0.89 1.13
H17 0.52 -0.53 3.40

Relaxed:
Positions:
C1 -0.55 1.89 -2.56
C2 -0.67 0.75 -1.65
C3 -0.76 -0.21 -0.92
C4 -0.85 -1.34 -0.01
C5 -0.39 -1.02 1.39
O6 -0.89 -1.51 2.38
C7 0.80 -0.06 1.58
O8 1.10 0.09 2.93
C9 1.95 -0.59 0.82
N10 2.83 -1.03 0.20
H11 0.21 2.58 -2.20
H12 -1.49 2.42 -2.62
H13 -0.27 1.56 -3.55
H14 -0.21 -2.16 -0.37
H15 -1.87 -1.73 0.06
H16 0.53 0.89 1.13
H17 0.52 -0.53 3.40

C=C(/C=C/C(F)F)c1ccc(F)cc1:

Relaxed:
Positions:
C1 2.45 0.72 -0.90
C2 1.31 0.49 -0.23
C3 1.13 1.00 1.13
C4 0.04 0.83 1.88
C5 -0.04 1.39 3.25
F6 -1.10 2.24 3.35
F7 -0.27 0.40 4.15
C8 0.20 -0.28 -0.85
C9 0.12 -1.66 -0.69
C10 -0.91 -2.39 -1.27
C11 -1.86 -1.71 -2.01
F12 -2.86 -2.41 -2.57
C13 -1.83 -0.34 -2.18
C14 -0.79 0.37 -1.59
H15 3.25 1.29 -0.44
H16 2.60 0.36 -1.90
H17 1.97 1.55 1.54
H18 -0.83 0.29 1.52
H19 0.85 1.93 3.55
H20 0.88 -2.17 -0.11
H21 -0.98 -3.47 -1.16
H22 -2.60 0.15 -2.76
H23 -0.74 1.44 -1.71

4.62 eV higher:
Positions:
C1 2.36 0.72 -0.79
C2 1.28 0.36 -0.15
C3 1.17 0.98 1.17
C4 0.04 0.79 1.88
C5 -0.04 1.27 3.30
F6 -1.05 2.36 3.33
F7 -0.24 0.41 4.06
C8 0.28 -0.37 -0.82
C9 0.03 -1.62 -0.66
C10 -0.86 -2.44 -1.39
C11 -1.93 -1.75 -2.05
F12 -2.80 -2.45 -2.49
C13 -1.83 -0.45 -2.22
C14 -0.69 0.26 -1.62
H15 3.31 1.30 -0.43
H16 2.48 0.38 -1.84
H17 2.00 1.42 1.59
H18 -0.84 0.36 1.49
H19 0.91 2.06 3.59
H20 0.77 -2.20 -0.18
H21 -1.00 -3.49 -1.14
H22 -2.66 0.18 -2.82
H23 -0.73 1.53 -1.75

CP(C)C[C@@H](CN)C(C)(C)C:

0.16 eV higher:
Positions:
C1 0.11 -2.71 1.68
P2 -1.18 -2.26 0.45
C3 -2.64 -2.23 1.56
C4 -0.87 -0.44 0.35
C5 0.32 -0.09 -0.55
C6 -0.08 -0.26 -2.02
N7 -1.14 0.65 -2.45
C8 0.99 1.27 -0.18
C9 -0.03 2.39 0.04
C10 1.97 1.69 -1.27
C11 1.78 1.08 1.11
H12 0.05 -2.07 2.57
H13 -0.02 -3.75 1.98
H14 1.10 -2.61 1.24
H15 -2.87 -3.24 1.89
H16 -3.50 -1.84 1.02
H17 -2.46 -1.61 2.44
H18 -1.76 0.03 -0.05
H19 -0.73 -0.07 1.37
H20 1.11 -0.84 -0.39
H21 0.82 -0.20 -2.65
H22 -0.47 -1.27 -2.13
H23 -0.75 1.55 -2.70
H24 -1.59 0.30 -3.28
H25 0.50 3.32 0.27
H26 -0.66 2.56 -0.83
H27 -0.69 2.17 0.88
H28 2.68 0.89 -1.50
H29 2.60 2.65 -0.91
H30 1.46 1.96 -2.20
H31 2.58 0.34 0.97
H32 2.24 2.02 1.41
H33 1.15 0.74 1.93

Relaxed:
Positions:
C1 0.11 -2.71 1.68
P2 -1.18 -2.26 0.45
C3 -2.64 -2.23 1.56
C4 -0.87 -0.44 0.35
C5 0.32 -0.09 -0.55
C6 -0.08 -0.26 -2.02
N7 -1.14 0.65 -2.45
C8 0.99 1.27 -0.18
C9 -0.03 2.39 0.04
C10 1.97 1.69 -1.27
C11 1.78 1.08 1.11
H12 0.05 -2.07 2.57
H13 -0.02 -3.75 1.98
H14 1.10 -2.61 1.24
H15 -2.87 -3.24 1.89
H16 -3.50 -1.84 1.02
H17 -2.46 -1.61 2.44
H18 -1.76 0.03 -0.05
H19 -0.73 -0.07 1.37
H20 1.11 -0.84 -0.39
H21 0.82 -0.20 -2.65
H22 -0.47 -1.27 -2.13
H23 -0.75 1.55 -2.70
H24 -1.59 0.30 -3.28
H25 0.50 3.32 0.27
H26 -0.66 2.56 -0.83
H27 -0.69 2.17 0.88
H28 2.68 0.89 -1.50
H29 2.54 2.56 -0.95
H30 1.46 1.96 -2.20
H31 2.58 0.34 0.97
H32 2.24 2.02 1.41
H33 1.15 0.74 1.93

O=CCOCOCC(F)(F)F:

Relaxed:
Positions:
O1 0.49 0.21 -2.34
C2 1.26 1.05 -1.94
C3 1.97 1.01 -0.62
O4 1.68 -0.11 0.17
C5 0.68 0.12 1.12
O6 -0.56 0.46 0.55
C7 -1.22 -0.62 -0.06
C8 -2.23 -1.23 0.89
F9 -1.65 -1.69 2.00
F10 -2.85 -2.26 0.30
F11 -3.16 -0.35 1.26
H12 1.51 1.93 -2.56
H13 3.05 1.00 -0.83
H14 1.76 1.95 -0.09
H15 0.62 -0.79 1.72
H16 0.94 0.98 1.75
H17 -1.75 -0.25 -0.93
H18 -0.53 -1.40 -0.39

0.65 eV higher:
Positions:
O1 0.49 0.21 -2.34
C2 1.26 1.05 -1.94
C3 1.97 1.01 -0.62
O4 1.68 -0.11 0.17
C5 0.67 0.02 1.20
O6 -0.56 0.46 0.55
C7 -1.22 -0.62 -0.06
C8 -2.23 -1.23 0.89
F9 -1.65 -1.69 2.00
F10 -2.85 -2.26 0.30
F11 -3.16 -0.35 1.26
H12 1.51 1.93 -2.56
H13 3.05 1.00 -0.83
H14 1.76 1.95 -0.09
H15 0.62 -0.79 1.72
H16 0.94 0.98 1.75
H17 -1.75 -0.25 -0.93
H18 -0.53 -1.40 -0.39

F[C@@H]1CCC=C[C@H]1C1CCC1:

0.99 eV higher:
Positions:
F1 -0.72 1.00 -2.08
C2 0.14 1.22 -0.94
C3 1.46 1.80 -1.33
C4 2.28 2.06 -0.06
C5 2.16 1.01 0.88
C6 1.35 -0.07 0.87
C7 0.32 -0.16 -0.16
C8 -0.99 -0.63 0.49
C9 -0.99 -2.05 1.06
C10 -2.47 -2.11 0.53
C11 -2.17 -1.03 -0.49
H12 -0.40 1.89 -0.29
H13 1.98 1.03 -2.03
H14 1.26 2.66 -1.92
H15 1.83 3.01 0.43
H16 3.33 2.26 -0.38
H17 2.92 0.97 1.68
H18 1.40 -0.80 1.59
H19 0.56 -0.85 -1.04
H20 -1.35 0.14 1.20
H21 -0.83 -2.15 2.11
H22 -0.35 -2.71 0.52
H23 -2.81 -3.07 0.17
H24 -3.17 -1.80 1.33
H25 -3.00 -0.31 -0.59
H26 -1.79 -1.43 -1.48

Relaxed:
Positions:
F1 -0.65 1.02 -2.06
C2 0.13 1.20 -0.92
C3 1.46 1.78 -1.32
C4 2.28 2.10 -0.08
C5 2.25 0.97 0.90
C6 1.37 -0.03 0.83
C7 0.29 -0.13 -0.21
C8 -1.01 -0.61 0.43
C9 -1.05 -2.03 1.04
C10 -2.51 -2.14 0.54
C11 -2.20 -1.02 -0.47
H12 -0.41 1.90 -0.28
H13 1.99 1.05 -1.94
H14 1.30 2.68 -1.93
H15 1.91 3.01 0.40
H16 3.32 2.32 -0.36
H17 2.98 0.98 1.71
H18 1.41 -0.83 1.57
H19 0.58 -0.87 -0.97
H20 -1.34 0.12 1.17
H21 -0.85 -2.14 2.10
H22 -0.40 -2.70 0.48
H23 -2.84 -3.10 0.15
H24 -3.21 -1.81 1.31
H25 -2.97 -0.28 -0.67
H26 -1.84 -1.42 -1.41